**Computed electron affinities of radicals (isolated molecules, 298.15 K, ±1.8 kJ/mol)**

radical	anion	electron affinity (kJ/mol)
[CH2]S(=O)CC(N)O	[CH2-]S(=O)CC(N)O	209.5
CS(=O)[CH]C(N)O	CS(=O)[CH-]C(N)O	182.6
CS(=O)CC([NH])O	CS(=O)CC([NH-])O	178.9
CS(=O)CC(N)[O]	CS(=O)CC(N)[O-]	281.0